## Bonds broken and formed (calculated, gas phase, 298.15 K, bond dissociation enthalpies in kcal/mol, machine-learned potential, ±0.5 kcal/mol)

C#Cc1cnc(N)cn1 + ClCl → C#Cc1cnc(Cl)cn1 + NCl: ΔH 10.2 kcal/mol
  broken: C-N in C#Cc1cnc(N)cn1 106.3, Cl-Cl in ClCl 57.8
  formed: C-Cl in C#Cc1cnc(Cl)cn1 92.6, N-Cl in NCl 61.3

O=CC(=O)CC(=O)O + N → NC(=O)C=O + CC(=O)O: ΔH -14.3 kcal/mol
  broken: C-C in O=CC(=O)CC(=O)O 77.6, N-H in N 107.2
  formed: C-N in NC(=O)C=O 100.5, C-H in CC(=O)O 98.6

CC(C)C1COC(S)C1 + O → CC(O)C1COC(S)C1 + C: ΔH 6.7 kcal/mol
  broken: C-C in CC(C)C1COC(S)C1 88.6, O-H in O 118.6
  formed: C-O in CC(O)C1COC(S)C1 95.8, C-H in C 104.7

C=CC1CC1 + CCl → C + C=CC1(Cl)CC1: ΔH -5.1 kcal/mol
  broken: H-C in C=CC1CC1 94.7, C-Cl in CCl 83.6
  formed: H-C in C 104.7, C-Cl in C=CC1(Cl)CC1 78.7